# Proton affinities, calculated (isolated molecules, 298.15 K, ±0.5 kcal/mol)

## O=CC1=CCC1

| ion formed | atom | proton affinity (kcal/mol) |
| --- | --- | --- |
| [OH+]=CC1=CCC1 | O | 198.3 |

## O=C1CC(S)CN1O

| ion formed | atom | proton affinity (kcal/mol) |
| --- | --- | --- |
| ON1CC(S)CC1=[OH+] | O | 208.4 |
| O=C1CC([SH2+])CN1O | S | 182.2 |

## CC(=O)OCC=CN

| ion formed | atom | proton affinity (kcal/mol) |
| --- | --- | --- |
| CC(=O)OCC=C[NH3+] | N | 217.0 |

## O=C(O)CCC(F)Cl

| ion formed | atom | proton affinity (kcal/mol) |
| --- | --- | --- |
| OC(=[OH+])CCC(F)Cl | O | 194.1 |